Calculated conformers of COC(=O)c1cc(O)no1 (gas phase, atoms numbered as in the SMILES, hydrogens last, from a machine-learned potential, ±0.1 kcal/mol):

{"conformer": "1", "shape": "C1-O2-C3-O4 0°; O2-C3-C5-C6 179°; C6-C7-O8-H15 -180°", "delta_e_kcal_per_mol": 0.00}
{"conformer": "2", "shape": "C1-O2-C3-O4 0°; O2-C3-C5-C6 -1°; C6-C7-O8-H15 -180°", "delta_e_kcal_per_mol": 0.43}
{"conformer": "3", "shape": "C1-O2-C3-O4 0°; O2-C3-C5-C6 -180°; C6-C7-O8-H15 1°", "delta_e_kcal_per_mol": 3.53}
{"conformer": "4", "shape": "C1-O2-C3-O4 0°; O2-C3-C5-C6 0°; C6-C7-O8-H15 1°", "delta_e_kcal_per_mol": 4.20}

15
COC(=O)c1cc(O)no1 conformer 1, 0.00 kcal/mol
C 1.952 2.495 -0.099
O 0.801 1.679 0.159
C 0.918 0.424 -0.267
O 1.880 -0.039 -0.823
C -0.291 -0.376 0.018
C -0.547 -1.674 -0.273
C -1.853 -1.849 0.247
O -2.555 -2.987 0.203
N -2.330 -0.760 0.795
O -1.329 0.195 0.651
H 2.139 2.550 -1.168
H 2.825 2.079 0.397
H 1.708 3.471 0.302
H 0.088 -2.381 -0.772
H -3.405 -2.826 0.627

15
COC(=O)c1cc(O)no1 conformer 2, 0.43 kcal/mol
C -0.916 -2.030 2.097
O -0.278 -1.279 1.055
C -0.853 -0.096 0.808
O -1.814 0.339 1.379
C -0.132 0.605 -0.275
C 0.961 0.276 -1.006
C 1.103 1.397 -1.860
O 2.060 1.548 -2.783
N 0.183 2.305 -1.657
O -0.615 1.802 -0.637
H -0.341 -2.943 2.188
H -0.901 -1.467 3.026
H -1.946 -2.245 1.825
H 1.563 -0.610 -0.949
H 1.926 2.400 -3.212

15
COC(=O)c1cc(O)no1 conformer 3, 3.53 kcal/mol
C 0.905 0.012 -3.032
O 0.621 -0.486 -1.717
C 0.175 0.435 -0.869
O 0.009 1.601 -1.125
C -0.110 -0.126 0.467
C -0.575 0.499 1.576
C -0.639 -0.559 2.521
O -1.034 -0.520 3.803
N -0.249 -1.705 2.021
O 0.093 -1.429 0.701
H 1.672 0.780 -2.983
H 1.251 -0.846 -3.595
H 0.005 0.430 -3.475
H -0.827 1.538 1.683
H -1.298 0.375 4.022

15
COC(=O)c1cc(O)no1 conformer 4, 4.20 kcal/mol
C 1.556 1.750 1.867
O 0.805 0.747 1.167
C 0.495 1.082 -0.092
O 0.797 2.112 -0.628
C -0.275 -0.004 -0.733
C -0.701 -1.210 -0.283
C -1.378 -1.739 -1.414
O -2.004 -2.918 -1.548
N -1.355 -0.923 -2.438
O -0.648 0.190 -2.002
H 1.734 1.341 2.854
H 2.493 1.942 1.352
H 0.983 2.671 1.926
H -0.552 -1.641 0.690
H -1.949 -3.399 -0.720